Enthalpies of isomers (calculated, isolated molecules, 298.15 K):

C15H20BrF2N3O3 (±0.015 eV):

| isomer | enthalpy above the lowest of these (eV) |
| --- | --- |
| CO[C@@H]1[C@@H]([C@H](C)c2ccnc(Br)n2)CC[C@@H]([N+](=O)[O-])C[C@@H]1C(F)F | 0.000 |
| CO[C@@H]1[C@@H]([C@H](C)c2ccnc(Br)n2)CC[C@H]([N+](=O)[O-])C[C@@H]1C(F)F | 0.043 |
| CO[C@@H]1[C@@H]([C@H](C)c2ccnc(Br)n2)CC[C@@H]([N+](=O)[O-])C[C@H]1C(F)F | 0.142 |
| CO[C@@H]1[C@@H]([C@@H](C)c2ccnc(Br)n2)CC[C@H]([N+](=O)[O-])C[C@H]1C(F)F | 0.142 |

C15H19N3O (±0.04 eV):

| isomer | enthalpy above the lowest of these (eV) |
| --- | --- |
| O=C(N[C@@H]1Cc2ccccc2CN1)[C@@]12CCC[C@@H]1N2 | 0.000 |
| c1cnc2c(c1)CCCC[C@@H](CCc1ncon1)C2 | 0.811 |

C10H17NO (±0.01 eV):

| isomer | enthalpy above the lowest of these (eV) |
| --- | --- |
| CC(C)(C)[C@@H]1CCC[C@@H](C#N)O1 | 0.000 |
| CC(C)(C)[C@@H]1CCC[C@H](C#N)O1 | 0.036 |

C11H10O (±0.02 eV):

| isomer | enthalpy above the lowest of these (eV) |
| --- | --- |
| Cc1ccc(-c2ccco2)cc1 | 0.000 |
| C=Cc1cc2ccc(C)cc2o1 | 0.141 |
| C=Cc1ccc2cc(C)oc2c1 | 0.147 |
| c1ccc2oc(C3CC3)cc2c1 | 0.618 |
| C#Cc1cccc(CC(C)=O)c1 | 1.210 |
| CC#Cc1cccc([C@@H]2CO2)c1 | 2.267 |

C6H7F3O3 (±0.01 eV):

| isomer | enthalpy above the lowest of these (eV) |
| --- | --- |
| COC(=O)[C@@H]1OC[C@H]1C(F)(F)F | 0.000 |
| COC(=O)[C@@H]1OC[C@@H]1C(F)(F)F | 0.084 |

C12H22OS (±0.03 eV):

| isomer | enthalpy above the lowest of these (eV) |
| --- | --- |
| CO[C@@H]1C[C@@H]2C[C@@H](C)C[C@@H](SC)[C@@H]2C1 | 0.000 |
| C[C@@H](C1CCOCC1)[C@H]1CCC[C@H]1S | 0.068 |
| CCO[C@@H]1CCCS[C@@H]2CCC[C@@H]2C1 | 0.283 |
| C1CCC(OC[C@@H]2CCCSCC2)C1 | 0.287 |
| C1CC[C@@H](OCC2CCCC2)CSC1 | 0.303 |